Calculated positions (Å), displacements from the relaxed shape (Å), forces (eV/Å, ±0.009) and work on the way back, half of force times distance (eV), distorted molecules. Atoms in the order of the SMILES, hydrogens last

# C/N=C(/CF)c1ccc(F)cc1

atom,x (Å),y (Å),z (Å),dx (Å),dy (Å),dz (Å),Fx (eV/Å),Fy (eV/Å),Fz (eV/Å),work (eV)
C1,1.265,-2.318,0.580,0.031,-0.009,0.016,-1.058,0.613,-0.944,0.027
N2,1.939,-1.047,0.816,0.013,0.008,0.020,0.253,0.405,-0.256,-0.001
C3,1.387,0.076,0.512,0.021,0.023,0.005,-0.580,-2.152,-0.306,0.032
C4,2.151,1.307,0.798,-0.006,0.009,-0.010,0.740,-0.489,0.274,0.006
F5,2.237,2.110,-0.310,-0.001,0.006,0.012,0.028,0.300,-0.336,0.001
C6,0.001,0.185,-0.040,0.014,-0.053,-0.008,0.629,0.823,0.084,0.018
C7,-0.208,0.729,-1.302,0.016,-0.048,0.000,-1.490,0.512,-0.661,0.024
C8,-1.517,0.952,-1.792,-0.003,0.003,0.000,0.363,-1.217,1.926,0.002
C9,-2.607,0.566,-0.953,-0.026,-0.025,0.036,1.929,1.151,-2.045,0.076
F10,-3.819,0.788,-1.452,0.008,0.030,0.004,-0.578,-0.201,0.264,0.005
C11,-2.394,0.064,0.292,0.017,-0.002,0.013,-0.843,-0.365,1.015,0.000
C12,-1.083,-0.093,0.758,0.033,0.017,0.008,-0.857,-0.932,0.818,0.019
H13,1.037,-2.755,1.533,0.047,-0.002,0.004,-0.177,-0.236,0.515,0.003
H14,1.911,-3.023,0.058,-0.016,-0.039,-0.008,0.234,0.291,0.038,0.008
H15,0.313,-2.216,-0.015,-0.010,0.006,0.015,0.833,-0.158,0.580,0.000
H16,1.642,1.842,1.575,-0.028,-0.042,-0.013,-0.134,0.575,0.481,0.013
H17,3.151,0.988,1.111,-0.013,-0.031,0.002,-0.177,0.331,-0.027,0.004
H18,0.627,1.048,-1.893,0.006,-0.013,0.017,0.271,-0.028,-0.225,0.001
H19,-1.690,1.347,-2.764,0.006,-0.010,0.011,-0.157,0.275,-0.475,0.004
H20,-3.278,-0.192,0.897,-0.005,0.005,0.024,0.688,0.110,-0.205,0.004
H21,-0.956,-0.541,1.755,0.004,-0.016,0.017,0.085,0.392,-0.515,0.007

Sum of the work: 0.254 eV. Energy above the relaxed shape: 0.257 eV

# CS(=O)(=O)[C@@H]([SiH3])c1ccccc1

atom,x (Å),y (Å),z (Å),dx (Å),dy (Å),dz (Å),Fx (eV/Å),Fy (eV/Å),Fz (eV/Å),work (eV)
C1,2.028,0.316,-1.672,-0.017,-0.032,-0.017,1.126,0.124,0.538,0.016
S2,0.448,-0.124,-2.216,0.005,0.037,-0.015,-1.163,-3.672,1.375,0.081
O3,0.342,-1.615,-2.173,-0.053,-0.020,-0.018,0.318,3.012,-0.233,0.036
O4,0.193,0.574,-3.426,0.039,0.054,0.004,-0.216,0.408,-0.731,-0.005
C5,-0.679,0.494,-0.954,-0.004,0.018,0.016,-0.462,0.526,0.628,-0.011
Si6,-2.469,-0.103,-1.270,-0.028,0.039,0.052,0.641,-1.619,-1.726,0.085
C7,-0.309,0.198,0.528,-0.057,0.031,0.085,-0.574,-3.181,-5.580,0.270
C8,-0.130,-1.119,0.908,0.003,0.030,0.009,-1.032,-3.053,-1.478,0.054
C9,0.220,-1.387,2.202,-0.049,0.016,-0.003,1.111,-0.571,0.778,0.033
C10,0.551,-0.311,3.066,0.006,0.041,-0.008,-0.944,-0.839,-1.695,0.013
C11,0.443,0.979,2.621,0.022,0.020,-0.008,-0.211,0.261,0.771,0.003
C12,0.003,1.172,1.307,-0.025,-0.043,-0.014,1.032,6.281,3.110,0.170
H13,2.264,-0.058,-0.663,0.002,0.052,0.032,-0.144,-0.290,-0.648,0.018
H14,2.107,1.386,-1.622,0.035,-0.047,-0.027,-0.186,0.575,-0.117,0.015
H15,2.713,-0.018,-2.460,-0.022,-0.010,-0.043,-0.102,-0.203,0.400,0.006
H16,-0.711,1.592,-1.113,-0.037,0.036,0.019,0.146,-0.477,0.101,0.010
H17,-3.364,0.599,-0.415,-0.063,-0.030,-0.010,-0.494,0.607,0.666,-0.003
H18,-2.583,-1.606,-1.037,-0.052,-0.031,-0.030,0.104,0.905,0.037,0.017
H19,-2.801,0.128,-2.731,0.015,0.007,-0.012,0.076,0.033,0.728,0.004
H20,-0.334,-2.004,0.139,0.001,-0.037,-0.084,0.476,2.160,1.776,0.114
H21,0.377,-2.438,2.523,0.013,-0.014,-0.021,-0.264,0.915,-0.126,0.007
H22,0.781,-0.530,4.046,-0.074,0.024,-0.044,0.658,-0.307,1.935,0.071
H23,0.602,1.794,3.346,-0.029,0.012,0.049,0.036,-0.317,-0.800,0.022
H24,-0.092,2.242,0.961,-0.027,0.004,-0.016,0.073,-1.277,0.290,0.006

Sum of the work: 1.033 eV. Energy above the relaxed shape: 1.025 eV

# CC(=O)C(=O)/C=C/[C@@H](O)C(F)F

atom,x (Å),y (Å),z (Å),dx (Å),dy (Å),dz (Å),Fx (eV/Å),Fy (eV/Å),Fz (eV/Å),work (eV)
C1,3.244,1.838,1.676,0.043,0.009,0.000,-1.794,-0.778,0.814,0.042
C2,2.031,1.750,0.724,-0.012,0.030,-0.010,1.191,-1.901,1.869,0.045
O3,1.821,2.505,-0.163,0.006,0.001,-0.004,-0.416,1.259,-1.292,-0.002
C4,1.102,0.495,0.965,-0.003,-0.026,0.018,-0.190,4.002,-3.082,0.079
O5,1.340,-0.238,1.831,-0.008,0.028,-0.010,0.999,-3.227,3.575,0.067
C6,-0.028,0.430,0.058,0.019,0.022,0.029,-1.792,-1.269,-1.324,0.050
C7,-0.877,-0.630,0.090,-0.004,0.005,-0.050,1.471,0.685,1.864,0.048
C8,-2.076,-0.826,-0.720,-0.013,0.021,0.014,0.144,-1.259,-1.335,0.024
O9,-2.179,0.200,-1.647,-0.006,-0.004,0.013,-1.420,0.458,-1.411,0.006
C10,-1.969,-2.183,-1.471,-0.025,-0.019,0.011,1.121,0.942,-0.261,0.024
F11,-1.935,-3.189,-0.582,-0.017,0.005,0.022,-0.293,-0.281,0.066,-0.003
F12,-3.035,-2.315,-2.285,0.016,0.006,-0.026,-0.639,-0.223,0.066,0.007
H13,3.802,0.889,1.682,0.020,-0.019,0.023,-0.152,0.473,-0.135,0.008
H14,3.815,2.686,1.391,0.001,0.008,-0.005,0.649,0.546,-0.155,-0.003
H15,2.838,1.962,2.722,0.006,0.019,0.028,0.484,-0.073,-1.011,0.013
H16,-0.172,1.169,-0.710,0.020,-0.009,0.002,0.170,0.342,0.100,0.000
H17,-0.666,-1.352,0.889,0.021,0.034,-0.009,-0.268,-0.011,-0.420,0.001
H18,-2.962,-0.943,-0.122,-0.004,-0.014,-0.018,-0.491,0.155,0.633,0.006
H19,-2.985,0.067,-2.220,-0.016,0.006,-0.043,1.342,0.099,1.062,0.033
H20,-1.086,-2.242,-2.125,-0.019,-0.027,0.000,-0.115,0.063,0.377,0.000

Sum of the work: 0.445 eV. Energy above the relaxed shape: 0.436 eV